Computed positions (Å), relaxed molecules. Atoms in no particular order

atom  x (Å)   y (Å)   z (Å)
C1    -2.036  1.250   2.524
H2    -3.322  -0.888  0.497
C3    -3.252  0.191   0.643
C4    -0.723  0.024   0.792
C5    1.647   -0.056  0.496
C6    -0.469  0.545   -0.632
C7    1.035   0.293   -0.877
H8    -3.254  0.647   -0.349
O9    0.707   -0.557  -3.323
C10   -2.000  0.540   1.394
H11   3.087   -2.032  -2.947
H12   3.370   -1.537  -1.255
H13   -0.796  -1.068  0.727
C14   2.952   -1.240  -2.214
S15   1.204   -1.026  -2.061
H16   3.393   -0.315  -2.574
H17   -2.977  1.599   2.928
H18   -1.141  1.497   3.077
O19   0.657   -2.224  -1.485
H20   -0.661  1.619   -0.666
H21   1.795   -1.134  0.567
H22   -1.096  0.073   -1.386
H23   0.629   1.448   1.673
H24   0.690   -0.129  2.466
H25   -4.138  0.528   1.176
C26   0.579   0.369   1.505
H27   2.607   0.431   0.651
H28   1.513   1.153   -1.346

Bonds of each atom but hydrogen, with their lengths:
C1: C10 1.335, H17 1.082, H18 1.081
C3: H2 1.091, H8 1.092, C10 1.501, H25 1.087
C4: C6 1.537, C10 1.503, H13 1.096, C26 1.524
C5: C7 1.543, H21 1.090, C26 1.529, H27 1.088
C6: C4 1.537, C7 1.545, H20 1.092, H22 1.088
C7: C5 1.543, C6 1.545, S15 1.780, H28 1.090
O9: S15 1.435
C10: C1 1.335, C3 1.501, C4 1.503
C14: H11 1.088, H12 1.087, S15 1.768, H16 1.086
S15: C7 1.780, O9 1.435, C14 1.768, O19 1.437
O19: S15 1.437
C26: C4 1.524, C5 1.529, H23 1.093, H24 1.088

Double bonds: C1=C10, O9=S15, S15=O19

SMILES: C=C(C)[C@@H]1CC[C@@H](S(C)(=O)=O)C1

Atoms in the order of the SMILES: C1, C10, C3, C4, C26, C5, C7, S15, C14, O9, O19, C6


atom  x (Å)   y (Å)   z (Å)
H1    0.623   -2.321  1.845
O2    -0.760  2.123   -1.179
H3    -1.620  2.460   -1.463
H4    1.004   0.908   0.264
C5    0.982   -1.405  1.357
O6    -2.023  0.348   -0.626
N7    0.102   -0.930  0.423
C8    -0.954  0.892   -0.707
O9    2.033   -0.878  1.630
C10   0.364   0.240   -0.307
F11   1.023   -0.035  -1.499
H12   -0.772  -1.401  0.260

Bonds of each atom but hydrogen, with their lengths:
O2: H3 0.966, C8 1.333
C5: H1 1.098, N7 1.368, O9 1.207
O6: C8 1.202
N7: C5 1.368, C10 1.404, H12 1.006
C8: O2 1.333, O6 1.202, C10 1.524
O9: C5 1.207
C10: H4 1.087, N7 1.404, C8 1.524, F11 1.390
F11: C10 1.390

Double bonds: C5=O9, O6=C8

SMILES: O=CN[C@@H](F)C(=O)O

Atoms in the order of the SMILES: O9, C5, N7, C10, F11, C8, O6, O2


atom  x (Å)   y (Å)   z (Å)
H1    -1.219  -1.483  0.435
O2    -2.595  0.323   -0.740
C3    1.164   -1.494  1.352
H4    -1.842  2.386   -2.159
N5    0.520   -0.359  0.696
H6    -2.464  2.924   -0.590
H7    1.449   -1.169  2.353
C8    3.343   -2.244  0.013
C9    -1.564  2.701   -1.156
H10   -0.906  3.561   -1.191
O11   -0.811  1.671   -0.504
C12   -1.465  0.523   -0.367
H13   0.489   -2.352  1.451
C14   -0.672  -0.546  0.312
H15   4.209   -2.543  -0.522
C16   2.363   -1.896  0.620

Bonds of each atom but hydrogen, with their lengths:
O2: C12 1.207
C3: N5 1.461, H7 1.090, H13 1.096, C16 1.461
N5: C3 1.461, C14 1.266
C8: H15 1.061, C16 1.204
C9: H4 1.087, H6 1.086, H10 1.083, O11 1.433
O11: C9 1.433, C12 1.328
C12: O2 1.207, O11 1.328, C14 1.494
C14: H1 1.092, N5 1.266, C12 1.494
C16: C3 1.461, C8 1.204

Double bonds: O2=C12, N5=C14
Triple bond: C8#C16

SMILES: C#CC/N=C/C(=O)OC

Atoms in the order of the SMILES: C8, C16, C3, N5, C14, C12, O2, O11, C9


atom  x (Å)   y (Å)   z (Å)
C1    1.396   0.190   2.093
O2    0.002   0.216   1.744
H3    -2.079  -0.768  0.382
C4    -1.560  2.434   -3.025
H5    1.425   0.508   3.131
O6    0.603   0.350   -0.421
H7    -2.224  0.918   0.852
H8    -2.410  2.054   -3.593
H9    4.004   -3.533  1.262
C10   1.967   -1.145  1.946
C11   -1.732  0.241   0.157
O12   -1.511  2.862   -0.682
C13   2.436   -2.249  1.832
H14   -3.093  0.485   -1.497
H15   -1.484  -0.027  -1.971
H16   -0.662  1.962   -3.429
C17   -0.252  0.282   0.424
H18   3.047   -4.103  2.632
C19   -1.680  2.059   -1.573
H20   1.934   0.905   1.474
H21   2.386   -4.177  0.998
C22   2.999   -3.587  1.676
C23   -2.029  0.614   -1.279
H24   -1.483  3.510   -3.130

Bonds of each atom but hydrogen, with their lengths:
C1: O2 1.437, H5 1.086, C10 1.459, H20 1.088
O2: C1 1.437, C17 1.346
C4: H8 1.091, H16 1.092, C19 1.504, H24 1.084
O6: C17 1.204
C10: C1 1.459, C13 1.205
C11: H3 1.090, H7 1.088, C17 1.504, C23 1.513
O12: C19 1.211
C13: C10 1.205, C22 1.460
C17: O2 1.346, O6 1.204, C11 1.504
C19: C4 1.504, O12 1.211, C23 1.515
C22: H9 1.088, C13 1.460, H18 1.087, H21 1.088
C23: C11 1.513, H14 1.094, H15 1.089, C19 1.515

Double bonds: O6=C17, O12=C19
Triple bond: C10#C13

SMILES: CC#CCOC(=O)CCC(C)=O

Atoms in the order of the SMILES: C22, C13, C10, C1, O2, C17, O6, C11, C23, C19, C4, O12